Acidities, computed (isolated molecules, 298.15 K, ±1.8 kJ/mol)

NCN=CC=CBr

ion formed	atom	deprotonation enthalpy (kJ/mol)
[NH-]CN=CC=CBr	N	1615.3

N#Cc1cc[nH]n1

ion formed	atom	deprotonation enthalpy (kJ/mol)
N#Cc1cc[n-]n1	N	1400.7